Electron affinities of radicals, computed (isolated molecules, 298.15 K, machine-learned potential, ±2 kJ/mol)

radical: anion, electron affinity (kJ/mol)
CC(C)(C)c1ccnc([O])c1: CC(C)(C)c1ccnc([O-])c1, 259